Calculated bond dissociation enthalpies (gas phase, 298.15 K, some bonds left out, ±0.6 kcal/mol):

**NC(=O)C(N)C(=O)NCCc1ccccc1**

| bond | radicals formed | bond dissociation enthalpy (kcal/mol) |
| --- | --- | --- |
| C-N | [NH2] (amino radical) + NC([C]=O)C(=O)NCCc1ccccc1 | 105.8 |
| C-C | N[C]=O + N[CH]C(=O)NCCc1ccccc1 | 76.4 |
| C-N | NC(=O)[CH]C(=O)NCCc1ccccc1 + [NH2] (amino radical) | 84.4 |
| C-C | N[CH]C(N)=O + O=[C]NCCc1ccccc1 | 77.2 |
| C-N | NC(=O)C(N)[C]=O + [NH]CCc1ccccc1 | 106.5 |
| C-N | [NH]C(=O)C(N)C(N)=O + [CH2]Cc1ccccc1 | 100.9 |
| C-C | [CH2]NC(=O)C(N)C(N)=O + [CH2]c1ccccc1 (benzyl radical) | 72.5 |
| C-C | [CH2]CNC(=O)C(N)C(N)=O + [c]1ccccc1 (phenyl radical) | 105.0 |
| N-H | [NH]C(=O)C(N)C(=O)NCCc1ccccc1 + [H] (hydrogen atom) | 113.8 |
| C-H | N[C](C(N)=O)C(=O)NCCc1ccccc1 + [H] (hydrogen atom) | 79.9 |
| N-H | [NH]C(C(N)=O)C(=O)NCCc1ccccc1 + [H] (hydrogen atom) | 101.6 |
| N-H | NC(=O)C(N)C(=O)[N]CCc1ccccc1 + [H] (hydrogen atom) | 112.4 |
| C-H | NC(=O)C(N)C(=O)N[CH]Cc1ccccc1 + [H] (hydrogen atom) | 94.7 |
| C-H | NC(=O)C(N)C(=O)NC[CH]c1ccccc1 + [H] (hydrogen atom) | 90.9 |
| C-H | NC(=O)C(N)C(=O)NCCc1[c]cccc1 + [H] (hydrogen atom) | 112.3 |
| C-H | NC(=O)C(N)C(=O)NCCc1c[c]ccc1 + [H] (hydrogen atom) | 113.0 |
| C-H | NC(=O)C(N)C(=O)NCCc1cc[c]cc1 + [H] (hydrogen atom) | 112.9 |

**O=C(Nc1cnno1)NC1(NC(=O)c2ncncn2)CCC1Br**

| bond | radicals formed | bond dissociation enthalpy (kcal/mol) |
| --- | --- | --- |
| C-N | O=[C]NC1(NC(=O)c2ncncn2)CCC1Br + [NH]c1cnno1 | 80.7 |
| C-N | O=[C]Nc1cnno1 + [NH]C1(NC(=O)c2ncncn2)CCC1Br | 97.4 |
| C-N | [NH]C(=O)Nc1cnno1 + O=C(N[C]1CCC1Br)c1ncncn1 | 86.9 |
| C-N | O=C(N[C]1CCC1Br)Nc1cnno1 + [NH]C(=O)c1ncncn1 | 97.2 |
| C-N | [NH]C1(NC(=O)Nc2cnno2)CCC1Br + O=[C]c1ncncn1 | 101.1 |
| C-C | O=[C]NC1(NC(=O)Nc2cnno2)CCC1Br + [c]1ncncn1 | 96.3 |
| C-Br | O=C(Nc1cnno1)NC1(NC(=O)c2ncncn2)[CH]CC1 + [Br] (bromine atom) | 72.5 |
| N-H | O=C([N]c1cnno1)NC1(NC(=O)c2ncncn2)CCC1Br + [H] (hydrogen atom) | 92.3 |
| C-H | O=C(Nc1[c]nno1)NC1(NC(=O)c2ncncn2)CCC1Br + [H] (hydrogen atom) | 123.3 |
| N-H | O=C([N]C1(NC(=O)c2ncncn2)CCC1Br)Nc1cnno1 + [H] (hydrogen atom) | 103.4 |
| N-H | O=C(Nc1cnno1)NC1([N]C(=O)c2ncncn2)CCC1Br + [H] (hydrogen atom) | 110.4 |
| C-H | O=C(Nc1cnno1)NC1(NC(=O)c2n[c]ncn2)CCC1Br + [H] (hydrogen atom) | 108.9 |
| C-H | O=C(Nc1cnno1)NC1(NC(=O)c2ncncn2)[CH]CC1Br + [H] (hydrogen atom) | 102.7 |
| C-H | O=C(Nc1cnno1)NC1(NC(=O)c2ncncn2)C[CH]C1Br + [H] (hydrogen atom) | 99.8 |
| C-H | O=C(Nc1cnno1)NC1(NC(=O)c2ncncn2)CC[C]1Br + [H] (hydrogen atom) | 99.6 |

**O=C(C=CO)CF**

| bond | radicals formed | bond dissociation enthalpy (kcal/mol) |
| --- | --- | --- |
| C-C | O=[C]CF + [CH]=CO | 109.1 |
| C-O | [CH]=CC(=O)CF + [OH] (hydroxyl radical) | 121.3 |
| C-C | O=[C]C=CO + [CH2]F | 87.5 |
| C-F | [CH2]C(=O)C=CO + [F] (fluorine atom) | 104.0 |
| C-H | O=C([C]=CO)CF + [H] (hydrogen atom) | 117.7 |
| O-H | [O]C=CC(=O)CF + [H] (hydrogen atom) | 94.9 |
| C-H | O=C([CH]F)C=CO + [H] (hydrogen atom) | 91.3 |

**COC(=O)N1CCOC(F)C1**

| bond | radicals formed | bond dissociation enthalpy (kcal/mol) |
| --- | --- | --- |
| C-O | [CH3] (methyl radical) + [O]C(=O)N1CCOC(F)C1 | 86.2 |
| C-O | C[O] (methoxy radical) + O=[C]N1CCOC(F)C1 | 98.6 |
| C-N | CO[C]=O + FC1C[N]CCO1 | 96.8 |
| C-F | COC(=O)N1C[CH]OCC1 + [F] (fluorine atom) | 117.6 |
| C-H | [CH2]OC(=O)N1CCOC(F)C1 + [H] (hydrogen atom) | 99.4 |
| C-H | COC(=O)N1[CH]COC(F)C1 + [H] (hydrogen atom) | 94.3 |
| C-H | COC(=O)N1C[CH]OC(F)C1 + [H] (hydrogen atom) | 98.3 |
| C-H | COC(=O)N1CCO[C](F)C1 + [H] (hydrogen atom) | 99.4 |
| C-H | COC(=O)N1[CH]C(F)OCC1 + [H] (hydrogen atom) | 92.7 |

**O=[N+]([O-])c1ccc(Cc2ccccc2)cc1**

| bond | radicals formed | bond dissociation enthalpy (kcal/mol) |
| --- | --- | --- |
| C-C | O=[N+]([O-])c1cc[c]cc1 + [CH2]c1ccccc1 (benzyl radical) | 91.7 |
| C-C | [CH2]c1ccc([N+](=O)[O-])cc1 + [c]1ccccc1 (phenyl radical) | 90.1 |
| C-H | O=[N+]([O-])c1[c]cc(Cc2ccccc2)cc1 + [H] (hydrogen atom) | 115.3 |
| C-H | O=[N+]([O-])c1c[c]c(Cc2ccccc2)cc1 + [H] (hydrogen atom) | 113.3 |
| C-H | O=[N+]([O-])c1ccc([CH]c2ccccc2)cc1 + [H] (hydrogen atom) | 82.6 |
| C-H | O=[N+]([O-])c1ccc(Cc2[c]cccc2)cc1 + [H] (hydrogen atom) | 112.7 |
| C-H | O=[N+]([O-])c1ccc(Cc2c[c]ccc2)cc1 + [H] (hydrogen atom) | 112.7 |
| C-H | O=[N+]([O-])c1ccc(Cc2cc[c]cc2)cc1 + [H] (hydrogen atom) | 113.1 |
| C-N | O=[N+][O-] + [c]1ccc(Cc2ccccc2)cc1 | 74.3 |

**CCCC=NCNC(C)=O**

| bond | radicals formed | bond dissociation enthalpy (kcal/mol) |
| --- | --- | --- |
| C-C | [CH3] (methyl radical) + [CH2]CC=NCNC(C)=O | 90.4 |
| C-C | [CH2]C (ethyl radical) + [CH2]C=NCNC(C)=O | 79.0 |
| C-C | [CH2]CC + [CH]=NCNC(C)=O | 93.2 |
| C-N | CCCC=[N] + [CH2]NC(C)=O | 70.9 |
| C-N | [CH2]N=CCCC + CC([NH])=O | 86.7 |
| C-N | CCCC=NC[NH] + C[C]=O (acetyl radical) | 97.3 |
| C-C | CCCC=NCN[C]=O + [CH3] (methyl radical) | 89.1 |
| C-H | [CH2]CCC=NCNC(C)=O + [H] (hydrogen atom) | 101.9 |
| C-H | C[CH]CC=NCNC(C)=O + [H] (hydrogen atom) | 99.6 |
| C-H | CC[CH]C=NCNC(C)=O + [H] (hydrogen atom) | 88.7 |
| C-H | CCC[C]=NCNC(C)=O + [H] (hydrogen atom) | 98.6 |
| C-H | CCCC=N[CH]NC(C)=O + [H] (hydrogen atom) | 80.9 |
| N-H | CCCC=NC[N]C(C)=O + [H] (hydrogen atom) | 109.1 |
| C-H | [CH2]C(=O)NCN=CCCC + [H] (hydrogen atom) | 100.4 |